Enthalpies of homolysis (computed, isolated molecules, 298.15 K, some bonds left out, ±1.8 kJ/mol):

**CC=CCSC**

bond	radicals formed	enthalpy of homolysis (kJ/mol)
C-C	methyl radical, [CH3] + [CH]=CCSC	426
C-C	[CH]=CC + [CH2]SC	395
C-S	[CH2]C=CC + C[S]	248
C-S	CC=CC[S] + methyl radical, [CH3]	313
C-H	[CH2]C=CCSC + hydrogen atom, [H]	364
C-H	C[C]=CCSC + hydrogen atom, [H]	454
C-H	CC=[C]CSC + hydrogen atom, [H]	460
C-H	CC=C[CH]SC + hydrogen atom, [H]	345
C-H	[CH2]SCC=CC + hydrogen atom, [H]	393

**CC=CCc1ccc(C)cc1**

bond	radicals formed	enthalpy of homolysis (kJ/mol)
C-C	methyl radical, [CH3] + [CH]=CCc1ccc(C)cc1	426
C-C	[CH]=CC + [CH2]c1ccc(C)cc1	371
C-C	[CH2]C=CC + Cc1cc[c]cc1	369
C-C	CC=CCc1cc[c]cc1 + methyl radical, [CH3]	432
C-H	[CH2]C=CCc1ccc(C)cc1 + hydrogen atom, [H]	365
C-H	C[C]=CCc1ccc(C)cc1 + hydrogen atom, [H]	453
C-H	CC=[C]Cc1ccc(C)cc1 + hydrogen atom, [H]	453
C-H	CC=C[CH]c1ccc(C)cc1 + hydrogen atom, [H]	329
C-H	CC=CCc1[c]cc(C)cc1 + hydrogen atom, [H]	470
C-H	CC=CCc1c[c]c(C)cc1 + hydrogen atom, [H]	470
C-H	[CH2]c1ccc(CC=CC)cc1 + hydrogen atom, [H]	373

**CC=CCl**

bond	radicals formed	enthalpy of homolysis (kJ/mol)
C-C	methyl radical, [CH3] + [CH]=CCl	432
C-Cl	[CH]=CC + chlorine atom, [Cl]	401
C-H	[CH2]C=CCl + hydrogen atom, [H]	361
C-H	C[C]=CCl + hydrogen atom, [H]	453
C-H	CC=[C]Cl + hydrogen atom, [H]	458

**CC=CN(C)C**

bond	radicals formed	enthalpy of homolysis (kJ/mol)
C-C	methyl radical, [CH3] + [CH]=CN(C)C	424
C-N	[CH]=CC + C[N]C	396
C-N	CC=C[N]C + methyl radical, [CH3]	277
C-H	[CH2]C=CN(C)C + hydrogen atom, [H]	355
C-H	C[C]=CN(C)C + hydrogen atom, [H]	458
C-H	CC=[C]N(C)C + hydrogen atom, [H]	444
C-H	[CH2]N(C)C=CC + hydrogen atom, [H]	380

**CC=CNC(C)=O**

bond	radicals formed	enthalpy of homolysis (kJ/mol)
C-C	methyl radical, [CH3] + [CH]=CNC(C)=O	428
C-N	[CH]=CC + CC([NH])=O	459
C-N	CC=C[NH] + acetyl radical, C[C]=O	337
C-C	CC=CN[C]=O + methyl radical, [CH3]	372
C-H	[CH2]C=CNC(C)=O + hydrogen atom, [H]	354
C-H	C[C]=CNC(C)=O + hydrogen atom, [H]	457
C-H	CC=[C]NC(C)=O + hydrogen atom, [H]	462
N-H	CC=C[N]C(C)=O + hydrogen atom, [H]	387
C-H	[CH2]C(=O)NC=CC + hydrogen atom, [H]	410

**CC=CN[N+](=O)[O-]**

bond	radicals formed	enthalpy of homolysis (kJ/mol)
C-C	methyl radical, [CH3] + [CH]=CN[N+](=O)[O-]	432
C-N	[CH]=CC + [NH][N+](=O)[O-]	431
C-H	[CH2]C=CN[N+](=O)[O-] + hydrogen atom, [H]	355
C-H	C[C]=CN[N+](=O)[O-] + hydrogen atom, [H]	459
C-H	CC=[C]N[N+](=O)[O-] + hydrogen atom, [H]	455
N-H	CC=C[N][N+](=O)[O-] + hydrogen atom, [H]	358
N-N	CC=C[NH] + O=[N+][O-]	138

**CC=CON=O**

bond	radicals formed	enthalpy of homolysis (kJ/mol)
C-C	methyl radical, [CH3] + [CH]=CON=O	437
C-O	[CH]=CC + [O]N=O	303
N-O	CC=C[O] + [N]=O	65
C-H	[CH2]C=CON=O + hydrogen atom, [H]	361
C-H	C[C]=CON=O + hydrogen atom, [H]	465